## Calculated isomers of C8H15OP (gas phase, 298.15 K, machine-learned potential, ±0.5 kcal/mol)

| isomer | enthalpy above the lowest of these (kcal/mol) |
| --- | --- |
| CP(C)/C=C/[C@@H]1C[C@@H]1CO | 0.0 |
| C=CCO[C@@H](C=C)P(C)C | 6.0 |
| CO/C=C/[C@@H]1C[C@@H]1P(C)C | 7.0 |